Bond dissociation enthalpies, calculated (isolated molecules, 298.15 K, from a machine-learned potential, ±0.019 eV):

COCC(C)OC

| bond | radicals formed | bond dissociation enthalpy (eV) |
| --- | --- | --- |
| C-O | [CH3] + COC(C)C[O] | 3.568 |
| C-O | C[O] + [CH2]C(C)OC | 3.740 |
| C-C | [CH2]OC + C[CH]OC | 3.548 |
| C-C | CO[CH]COC + [CH3] | 3.745 |
| C-O | C[CH]COC + C[O] | 3.737 |
| C-O | COCC(C)[O] + [CH3] | 3.588 |
| C-H | [CH2]OCC(C)OC + [H] | 4.176 |
| C-H | CO[CH]C(C)OC + [H] | 4.094 |
| C-H | COC[C](C)OC + [H] | 4.103 |
| C-H | [CH2]C(COC)OC + [H] | 4.439 |
| C-H | [CH2]OC(C)COC + [H] | 4.132 |

COCC(C)S

| bond | radicals formed | bond dissociation enthalpy (eV) |
| --- | --- | --- |
| C-O | [CH3] + CC(S)C[O] | 3.646 |
| C-O | C[O] + [CH2]C(C)S | 3.712 |
| C-C | [CH2]OC + C[CH]S | 3.524 |
| C-C | COC[CH]S + [CH3] | 3.631 |
| C-S | C[CH]COC + [SH] | 3.271 |
| C-H | [CH2]OCC(C)S + [H] | 4.190 |
| C-H | CO[CH]C(C)S + [H] | 4.096 |
| C-H | COC[C](C)S + [H] | 4.051 |
| C-H | [CH2]C(S)COC + [H] | 4.408 |
| S-H | COCC(C)[S] + [H] | 3.819 |